# Computed conformers (gas phase, atoms numbered as in the SMILES, hydrogens last, from a machine-learned potential, ±0.004 eV)

## CP(C)[C@@H]1C[C@@](C#N)(Sc2ncns2)C[C@H](F)CO1

conformer  shape                                                     relative energy (eV)
1          C1-P2-C4-C5 78°; C5-C6-S9-C10 -65°; C6-S9-C10-N11 66°     0.000
2          C1-P2-C4-C5 -63°; C5-C6-S9-C10 -161°; C6-S9-C10-N11 -31°  0.024
3          C1-P2-C4-C5 -47°; C5-C6-S9-C10 -59°; C6-S9-C10-N11 75°    0.067
4          C1-P2-C4-C5 69°; C5-C6-S9-C10 -173°; C6-S9-C10-N11 -11°   0.079
5          C1-P2-C4-C5 179°; C5-C6-S9-C10 -166°; C6-S9-C10-N11 -69°  0.081

## CP(C)[C@@H]1C[C@](C#N)(Sc2ncns2)C[C@@H](F)CO1

conformer  shape                                                    relative energy (eV)
1          C1-P2-C4-C5 -75°; C5-C6-S9-C10 162°; C6-S9-C10-N11 41°   0.000
2          C1-P2-C4-C5 -167°; C5-C6-S9-C10 66°; C6-S9-C10-N11 -15°  0.002
3          C1-P2-C4-C5 -165°; C5-C6-S9-C10 72°; C6-S9-C10-N11 -30°  0.003
4          C1-P2-C4-C5 172°; C5-C6-S9-C10 69°; C6-S9-C10-N11 -67°   0.013
5          C1-P2-C4-C5 -168°; C5-C6-S9-C10 169°; C6-S9-C10-N11 13°  0.021

## CP(C)[C@@H]1C[C@](C#N)(Sc2ncns2)C[C@H](F)CO1

conformer  shape                                                    relative energy (eV)
1          C1-P2-C4-C5 78°; C5-C6-S9-C10 66°; C6-S9-C10-N11 -2°     0.000
2          C1-P2-C4-C5 77°; C5-C6-S9-C10 73°; C6-S9-C10-N11 -59°    0.020
3          C1-P2-C4-C5 -171°; C5-C6-S9-C10 66°; C6-S9-C10-N11 -4°   0.026
4          C1-P2-C4-C5 -64°; C5-C6-S9-C10 166°; C6-S9-C10-N11 47°   0.084
5          C1-P2-C4-C5 -175°; C5-C6-S9-C10 170°; C6-S9-C10-N11 16°  0.117

## C#CC[C@@H]1CCC=C1C(=O)OC

conformer  shape                                                      relative energy (eV)
1          C2-C3-C4-C5 56°; C7-C8-C9-O10 -178°; C8-C9-O11-C12 -180°   0.000
2          C2-C3-C4-C5 -66°; C7-C8-C9-O10 -175°; C8-C9-O11-C12 -180°  0.015
3          C2-C3-C4-C5 56°; C7-C8-C9-O10 0°; C8-C9-O11-C12 -180°      0.037
4          C2-C3-C4-C5 -60°; C7-C8-C9-O10 -17°; C8-C9-O11-C12 -178°   0.066

## C#CCc1nccc(C2CC2)n1

conformer  shape                                 relative energy (eV)
1          C2-C3-C4-N5 102°; C7-C8-C9-C10 -146°  0.000
2          C2-C3-C4-N5 120°; C7-C8-C9-C10 147°   0.002
3          C2-C3-C4-N5 91°; C7-C8-C9-C10 35°     0.083

## O/N=C/[C@@]12CCO[C@@H]1N[C@@H]1C[C@H](OCc3ccnnc3)[C@@H]12

conformer  shape                                                                                                                                 relative energy (eV)
1          H22-O1-N2-C3 -178°; N2-C3-C4-C5 120°; C11-C12-O13-C14 -167°; C12-O13-C14-C15 -62°; O13-C14-C15-C16 -63°                               0.000
2          H22-O1-N2-C3 -178°; N2-C3-C4-C5 121°; C11-C12-O13-C14 -167°; C12-O13-C14-C15 -61°; O13-C14-C15-C16 114°                               0.007
3          H22-O1-N2-C3 -165°; N2-C3-C4-C5 10°; C11-C12-O13-C14 163°; C12-O13-C14-C15 85°; O13-C14-C15-C16 -109°                                 0.039
4          H22-O1-N2-C3 -159°; N2-C3-C4-C5 23°; C11-C12-O13-C14 156°; C12-O13-C14-C15 89°; O13-C14-C15-C16 77°; hydrogen bond O1-H···N18 2.26 Å  0.126
5          H22-O1-N2-C3 -180°; N2-C3-C4-C5 7°; C11-C12-O13-C14 70°; C12-O13-C14-C15 -180°; O13-C14-C15-C16 164°                                  0.139